## Bonds broken and formed, calculated (isolated molecules, 298.15 K, bond dissociation enthalpies in kJ/mol, ±3 kJ/mol)

COC(=O)c1cccc(S(N)(=O)=O)c1 + CCl -> CNS(=O)(=O)c1cccc(C(=O)OC)c1 + Cl: ΔH -9.0 kJ/mol
  broken: N-H in COC(=O)c1cccc(S(N)(=O)=O)c1 443.7, C-Cl in CCl 349.7
  formed: N-C in CNS(=O)(=O)c1cccc(C(=O)OC)c1 371.3, H-Cl in Cl 431.1